# Deprotonation enthalpies, calculated (gas phase, 298.15 K, ±0.03 eV)

## CC(C)c1ccc2nc(C3CC3)[nH]c2c1

ion formed: atom | deprotonation enthalpy (eV)
- CC(C)c1ccc2nc(C3CC3)[n-]c2c1: N | 14.781

## CC(C)c1ccc2nc(N(C)C)[nH]c2c1

- CC(C)c1ccc2nc(N(C)C)[n-]c2c1: N | 14.727

## CC(C)c1ccc2nc(N)[nH]c2c1

- CC(C)c1ccc2nc(N)[n-]c2c1: N | 14.750
- CC(C)c1ccc2nc([NH-])[nH]c2c1: N | 15.170

## CC(C)c1ccc2nc(O)[nH]c2c1

- CC(C)c1ccc2nc([O-])[nH]c2c1: O | 14.432
- CC(C)c1ccc2nc(O)[n-]c2c1: N | 14.687